Bond dissociation enthalpies, computed (gas phase, 298.15 K, some bonds left out, ±0.02 eV):

C(=CC1CCCCC1)c1nnno1:

bond	radicals formed	bond dissociation enthalpy (eV)
C-H	C(=Cc1nnno1)[C]1CCCCC1 + [H]	3.457
C-H	[CH]1CCCC(C=Cc2nnno2)C1 + [H]	4.298
C-H	[CH]1CCC(C=Cc2nnno2)CC1 + [H]	4.302
C-H	[CH]1CCCCC1C=Cc1nnno1 + [H]	4.323
C-C	[CH]=Cc1nnno1 + [CH]1CCCCC1	4.527
C-H	[C](=Cc1nnno1)C1CCCCC1 + [H]	4.750
C-H	[C](=CC1CCCCC1)c1nnno1 + [H]	4.815

C(=CC1Cc2c[nH]cc2O1)C1CC1:

bond	radicals formed	bond dissociation enthalpy (eV)
C-H	C(=CC1CC1)[C]1Cc2c[nH]cc2O1 + [H]	3.437
C-H	[CH]1c2c[nH]cc2OC1C=CC1CC1 + [H]	3.783
N-H	C(=CC1CC2=C[N]C=C2O1)C1CC1 + [H]	3.834
C-H	C(=CC1Cc2c[nH]cc2O1)[C]1CC1 + [H]	4.140
C-C	[CH]=CC1CC1 + [CH]1Cc2c[nH]cc2O1	4.199
C-H	[C](=CC1Cc2c[nH]cc2O1)C1CC1 + [H]	4.641
C-H	[CH]1CC1C=CC1Cc2c[nH]cc2O1 + [H]	4.706
C-H	[C](=CC1CC1)C1Cc2c[nH]cc2O1 + [H]	4.781
C-C	[CH]=CC1Cc2c[nH]cc2O1 + [CH]1CC1	4.805
C-H	[c]1[nH]cc2c1CC(C=CC1CC1)O2 + [H]	5.161
C-H	[c]1[nH]cc2c1OC(C=CC1CC1)C2 + [H]	5.223